Calculated positions (Å), a relaxed molecule. Atoms in the order of the SMILES, hydrogens last

CN(C)C1=NOCC1:

atom,x (Å),y (Å),z (Å)
C1,-0.317,1.869,-0.540
N2,0.639,0.840,-0.175
C3,1.712,1.310,0.683
C4,0.115,-0.386,0.164
N5,0.628,-1.125,1.082
O6,-0.095,-2.348,1.117
C7,-0.847,-2.442,-0.098
C8,-1.071,-1.004,-0.526
H9,-1.036,1.477,-1.254
H10,-0.861,2.259,0.328
H11,0.216,2.693,-1.009
H12,2.158,2.192,0.227
H13,2.460,0.529,0.782
H14,1.353,1.563,1.686
H15,-0.252,-2.977,-0.844
H16,-1.754,-2.999,0.118
H17,-1.049,-0.868,-1.605
H18,-2.000,-0.585,-0.136

Double bond: C4=N5

Angles: C1–N2–C3 114°, C1–N2–C4 116°, C3–N2–C4 115°, N2–C4–N5 122°, N2–C4–C8 124°, N5–C4–C8 114°, C4–N5–O6 108°, N5–O6–C7 108°, O6–C7–C8 105°, C4–C8–C7 98°